Calculated deprotonation enthalpies (gas phase, 298.15 K, from a machine-learned potential, ±0.5 kcal/mol):

**CCCNC(=O)OCO**

ion formed,atom,deprotonation enthalpy (kcal/mol)
CCC[N-]C(=O)OCO,N,353.7

**CCCNC(=O)OCOC(C)=O**

ion formed,atom,deprotonation enthalpy (kcal/mol)
CCC[N-]C(=O)OCOC(C)=O,N,353.2
[CH2-]C(=O)OCOC(=O)NCCC,C,364.8